**Computed tautomeric equilibria (gas phase, 298.15 K, from a machine-learned potential, ±1.5 kJ/mol)**

tautomer A: tautomer B; ΔH (A to B) (kJ/mol); ΔG (A to B) (kJ/mol); B at equilibrium (%)
- ON=Cc1nnc[nH]1: O=NC=C1NC=NN1; 73.7; 75.1; <1
- ON=Cc1nnc[nH]1: ON=Cc1nc[nH]n1; -6.8; -5.6; 90
- ON=Cc1nnc[nH]1: ON=C=C1N=CNN1; 225.2; 219.7; <1
- ON=Cc1nnc[nH]1: ONC=C1N=CN=N1; 61.2; 63.7; <1
- ON=Cc1nnco1: ON=C=C1NN=CO1; 178.9; 175.6; <1
- ON=Cc1nnco1: O=NC=C1NN=CO1; 70.7; 73.6; <1
- ON=Cc1nnco1: O=NCc1nnco1; 66.4; 64.7; <1
- ON=Cc1nncs1: O=NCc1nncs1; 78.7; 75.7; <1
- ON=Cc1nncs1: ON=C=C1NN=CS1; 167.6; 163.2; <1
- ON=Cc1nncs1: O=NC=C1NN=CS1; 69.5; 72.4; <1
- ON=Cc1nnn[nH]1: ON=Cc1nn[nH]n1; 9.8; 7.4; 5
- ON=Cc1nnn[nH]1: O=NCc1nn[nH]n1; 74.9; 69.9; <1
- ON=Cc1nnn[nH]1: ONC=C1N=NN=N1; 75.4; 77.5; <1
- ON=Cc1nnn[nH]1: O=NC=C1NN=NN1; 91.5; 92.6; <1